# Conformers (computed, isolated molecules, atoms numbered as in the SMILES, hydrogens last, machine-learned potential, ±0.4 kJ/mol)

## CN(COC(F)(F)F)[C@H](NC=O)c1cncc(NNC#N)c1

conformer: shape | ΔE (kJ/mol)
1: C1-N2-C3-O4 87°; N2-C3-O4-C5 90°; C3-O4-C5-F6 -176°; C1-N2-C9-N10 47°; N2-C9-N10-C11 69° | 0.0
2: C1-N2-C3-O4 -67°; N2-C3-O4-C5 -170°; C3-O4-C5-F6 62°; C1-N2-C9-N10 -61°; N2-C9-N10-C11 106° | 1.6
3: C1-N2-C3-O4 68°; N2-C3-O4-C5 -161°; C3-O4-C5-F6 -55°; C1-N2-C9-N10 -60°; N2-C9-N10-C11 109°; hydrogen bond N10-H···O4 2.28 Å | 7.2
4: C1-N2-C3-O4 -67°; N2-C3-O4-C5 164°; C3-O4-C5-F6 -64°; C1-N2-C9-N10 -48°; N2-C9-N10-C11 -67° | 7.7
5: C1-N2-C3-O4 -171°; N2-C3-O4-C5 -154°; C3-O4-C5-F6 -174°; C1-N2-C9-N10 -86°; N2-C9-N10-C11 96° | 13.2

## CN(COC(F)(F)F)c1[nH]ncc1/C=N/O

1: C1-N2-C3-O4 -68°; N2-C3-O4-C5 159°; C3-O4-C5-F6 56°; C1-N2-C9-N10 97°; C12-C13-C14-N15 -7°; hydrogen bond N10-H···O4 2.28 Å | 0.0
2: C1-N2-C3-O4 -90°; N2-C3-O4-C5 -87°; C3-O4-C5-F6 58°; C1-N2-C9-N10 106°; C12-C13-C14-N15 173° | 6.5
3: C1-N2-C3-O4 -85°; N2-C3-O4-C5 156°; C3-O4-C5-F6 55°; C1-N2-C9-N10 106°; C12-C13-C14-N15 177° | 9.2
4: C1-N2-C3-O4 -67°; N2-C3-O4-C5 151°; C3-O4-C5-F6 175°; C1-N2-C9-N10 -43°; C12-C13-C14-N15 -21° | 13.1

## CN(COC(F)(F)F)c1ccc(B(O)O)c(/C(Cl)=N\O)c1

1: C1-N2-C3-O4 -98°; N2-C3-O4-C5 71°; C3-O4-C5-F6 171°; C1-N2-C9-C10 -15°; C11-C12-B13-O14 -152° | 0.0
2: C1-N2-C3-O4 -98°; N2-C3-O4-C5 70°; C3-O4-C5-F6 -70°; C1-N2-C9-C10 -14°; C11-C12-B13-O14 -179° | 0.3
3: C1-N2-C3-O4 -80°; N2-C3-O4-C5 -170°; C3-O4-C5-F6 -177°; C1-N2-C9-C10 160°; C11-C12-B13-O14 -156° | 0.6

## CN(COC(F)(F)F)c1ccccc1

1: C1-N2-C3-O4 97°; N2-C3-O4-C5 -71°; C3-O4-C5-F6 70°; C1-N2-C9-C10 16° | 0.0
2: C1-N2-C3-O4 80°; N2-C3-O4-C5 171°; C3-O4-C5-F6 -63°; C1-N2-C9-C10 23° | 0.8
3: C1-N2-C3-O4 -67°; N2-C3-O4-C5 -176°; C3-O4-C5-F6 -178°; C1-N2-C9-C10 -170° | 2.4
4: C1-N2-C3-O4 -71°; N2-C3-O4-C5 -167°; C3-O4-C5-F6 -58°; C1-N2-C9-C10 -179° | 2.7
5: C1-N2-C3-O4 -57°; N2-C3-O4-C5 -76°; C3-O4-C5-F6 -168°; C1-N2-C9-C10 7° | 3.4

## CN(COC(F)(F)F)c1ccccc1NS(=O)(=O)c1cncs1

1: C1-N2-C3-O4 -65°; N2-C3-O4-C5 132°; C3-O4-C5-F6 179°; C1-N2-C9-C10 60°; C13-C14-N15-S16 60° | 0.0
2: C1-N2-C3-O4 62°; N2-C3-O4-C5 -169°; C3-O4-C5-F6 -57°; C1-N2-C9-C10 -70°; C13-C14-N15-S16 57° | 1.0
3: C1-N2-C3-O4 60°; N2-C3-O4-C5 140°; C3-O4-C5-F6 -63°; C1-N2-C9-C10 -56°; C13-C14-N15-S16 -58° | 1.1
4: C1-N2-C3-O4 -60°; N2-C3-O4-C5 160°; C3-O4-C5-F6 176°; C1-N2-C9-C10 98°; C13-C14-N15-S16 -29° | 11.2
5: C1-N2-C3-O4 -160°; N2-C3-O4-C5 -147°; C3-O4-C5-F6 -55°; C1-N2-C9-C10 -66°; C13-C14-N15-S16 -36° | 13.8

## CN(COC(F)(F)F)c1cnc(/C=N/O)[nH]1

1: C1-N2-C3-O4 -66°; N2-C3-O4-C5 129°; C3-O4-C5-F6 59°; C1-N2-C9-C10 110°; N11-C12-C13-N14 -180° | 0.0
2: C1-N2-C3-O4 -63°; N2-C3-O4-C5 -169°; C3-O4-C5-F6 -176°; C1-N2-C9-C10 113°; N11-C12-C13-N14 -179° | 0.7
3: C1-N2-C3-O4 -75°; N2-C3-O4-C5 -152°; C3-O4-C5-F6 -57°; C1-N2-C9-C10 -22°; N11-C12-C13-N14 179° | 1.5
4: C1-N2-C3-O4 66°; N2-C3-O4-C5 171°; C3-O4-C5-F6 -62°; C1-N2-C9-C10 -3°; N11-C12-C13-N14 -180° | 2.1
5: C1-N2-C3-O4 -63°; N2-C3-O4-C5 -124°; C3-O4-C5-F6 -62°; C1-N2-C9-C10 12°; N11-C12-C13-N14 -179° | 2.1